## Proton affinities (computed, gas phase, 298.15 K, ±0.02 eV)

### C=C(C)CC(C#N)=NO

| ion formed | atom | proton affinity (eV) |
| --- | --- | --- |
| C=C(C)CC(C#N)=[NH+]O | N | 8.345 |
| C=C(C)CC(C#[NH+])=NO | N | 8.203 |
| C=C(C)CC(C#N)=N[OH2+] | O | 7.481 |

### CC(=O)OCCC=O

| ion formed | atom | proton affinity (eV) |
| --- | --- | --- |
| CC(=[OH+])OCCC=O | O | 8.996 |